## Deprotonation enthalpies, computed (isolated molecules, 298.15 K, ±2 kJ/mol)

### CS(=O)(=O)c1nc2ccc(S)cc2[nH]1

| ion formed | atom | deprotonation enthalpy (kJ/mol) |
| --- | --- | --- |
| CS(=O)(=O)c1nc2ccc(S)cc2[n-]1 | N | 1355.3 |
| CS(=O)(=O)c1nc2ccc([S-])cc2[nH]1 | S | 1380.5 |
| [CH2-]S(=O)(=O)c1nc2ccc(S)cc2[nH]1 | C | 1471.3 |

### CP(C)c1ncc(N)cn1

| ion formed | atom | deprotonation enthalpy (kJ/mol) |
| --- | --- | --- |
| CP(C)c1ncc([NH-])cn1 | N | 1477.0 |

### CC(=O)NC(O)C(=O)Cc1ccc(C#N)cc1

| ion formed | atom | deprotonation enthalpy (kJ/mol) |
| --- | --- | --- |
| CC(=O)NC(O)C(=O)[CH-]c1ccc(C#N)cc1 | C | 1356.1 |
| CC(=O)[N-]C(O)C(=O)Cc1ccc(C#N)cc1 | N | 1417.0 |
| CC(=O)NC([O-])C(=O)Cc1ccc(C#N)cc1 | O | 1433.8 |
| CC(=O)N[C-](O)C(=O)Cc1ccc(C#N)cc1 | C | 1447.2 |